**Bond strengths of ON=CC1COCS1, computed (isolated molecules, 298.15 K, machine-learned potential, ±1.9 kJ/mol)**

{"bond": "C-H", "radicals_formed": "ON=[C]C1COCS1 + [H]", "bond_dissociation_enthalpy_kj_per_mol": 444.8}
{"bond": "C-H", "radicals_formed": "ON=CC1[CH]OCS1 + [H]", "bond_dissociation_enthalpy_kj_per_mol": 399.9}
{"bond": "C-H", "radicals_formed": "ON=CC1CO[CH]S1 + [H]", "bond_dissociation_enthalpy_kj_per_mol": 382.2}
{"bond": "C-C", "radicals_formed": "[CH]=NO + [CH]1COCS1", "bond_dissociation_enthalpy_kj_per_mol": 374.1}
{"bond": "O-H", "radicals_formed": "[O]N=CC1COCS1 + [H]", "bond_dissociation_enthalpy_kj_per_mol": 354.7}
{"bond": "C-H", "radicals_formed": "ON=C[C]1COCS1 + [H]", "bond_dissociation_enthalpy_kj_per_mol": 334.5}
{"bond": "N-O", "radicals_formed": "[OH] + [N]=CC1COCS1", "bond_dissociation_enthalpy_kj_per_mol": 259.9}